Computed positions (Å) and forces (eV/Å, ±0.009), distorted molecules. Atoms in the order of the SMILES, hydrogens last

CC#C/C=C/[C@H](O)c1ccc(N)cc1:

Energy above the relaxed shape: 10.162 eV

Positions:
C1 1.615 -3.482 -4.400
C2 0.958 -3.153 -3.185
C3 0.450 -2.702 -2.004
C4 -0.102 -2.247 -0.956
C5 0.415 -1.492 -0.051
C6 -0.130 -1.056 1.298
O7 -1.376 -1.685 1.474
C8 -0.241 0.498 1.424
C9 -0.934 1.245 0.420
C10 -1.175 2.498 0.652
C11 -0.567 3.056 1.396
N12 -0.687 4.630 1.670
C13 0.177 2.519 2.481
C14 0.380 1.082 2.228
H15 0.948 -3.221 -5.301
H16 1.774 -4.517 -4.416
H17 2.542 -3.006 -4.473
H18 -1.199 -2.620 -0.663
H19 1.439 -1.133 -0.154
H20 0.387 -1.416 2.044
H21 -1.844 -1.273 2.023
H22 -1.636 0.634 -0.396
H23 -1.860 3.107 -0.242
H24 0.189 5.120 2.004
H25 -0.776 5.040 0.697
H26 0.886 3.015 3.278
H27 0.871 0.652 3.115

Forces:
C1 -2.074 0.409 -1.861
C2 -4.154 3.718 9.310
C3 6.929 -5.638 -14.959
C4 -7.660 -0.387 5.441
C5 2.737 2.842 3.440
C6 -3.642 2.019 -4.389
O7 4.701 -5.342 -7.195
C8 -7.534 -9.404 -13.317
C9 -2.925 -8.342 -2.149
C10 -15.613 -6.476 -20.983
C11 14.946 18.782 22.295
N12 0.388 -0.600 -2.715
C13 2.258 -2.174 -1.381
C14 7.836 10.359 15.062
H15 1.072 -0.304 1.221
H16 0.306 -1.631 -0.298
H17 1.383 0.865 -0.286
H18 2.165 0.699 -0.823
H19 -0.048 -0.075 -0.292
H20 3.741 -1.413 3.657
H21 -5.870 5.265 6.968
H22 2.270 1.556 2.122
H23 1.791 -1.582 2.724
H24 -1.026 -1.580 -0.301
H25 -0.201 -0.488 1.414
H26 -2.004 -0.575 -1.897
H27 0.230 -0.505 -0.812

Bond to hydrogen, length, relaxed length, force on H away from its neighbour:
C1–H15 1.151 1.088 -1.646
C1–H16 1.047 1.089 1.663
C1–H17 1.045 1.087 1.641
C4–H18 1.195 1.081 -2.407
C5–H19 1.090 1.083 -0.042
C6–H20 0.976 1.096 5.296
O7–H21 0.831 0.960 10.523
C9–H22 1.238 1.082 -3.455
C10–H23 1.280 1.082 -3.613
N12–H24 1.058 1.006 -1.677
N12–H25 1.060 1.006 -1.470
C13–H26 1.176 1.082 -2.735
C14–H27 1.101 1.083 -0.354

C=C(/C=C/[Si](C)(C)C)C1CCC1:

Energy above the relaxed shape: 2.390 eV

Positions:
C1 0.790 2.419 -1.892
C2 0.555 1.665 -0.813
C3 0.301 0.192 -1.029
C4 0.062 -0.759 -0.004
Si5 -0.121 -2.496 -0.359
C6 -1.746 -3.077 0.449
C7 1.246 -3.460 0.538
C8 -0.098 -2.840 -2.166
C9 0.461 2.173 0.563
C10 -0.989 2.305 1.300
C11 -0.427 3.569 1.935
C12 0.544 3.765 0.844
H13 0.805 2.028 -2.879
H14 0.943 3.378 -1.678
H15 0.272 -0.210 -2.001
H16 0.089 -0.357 1.070
H17 -1.791 -4.197 0.289
H18 -1.777 -2.838 1.436
H19 -2.555 -2.615 -0.125
H20 1.264 -4.407 0.389
H21 2.320 -3.151 0.074
H22 1.293 -3.250 1.651
H23 -0.237 -3.906 -2.315
H24 0.930 -2.576 -2.593
H25 -0.954 -2.335 -2.672
H26 1.121 1.705 1.280
H27 -1.212 1.382 1.945
H28 -1.696 2.346 0.670
H29 -0.038 3.314 2.936
H30 -1.218 4.274 2.061
H31 0.098 4.295 0.048
H32 1.477 4.141 1.135

Forces:
C1 -0.564 -2.813 0.608
C2 -0.508 -2.597 -0.810
C3 -0.442 -0.818 3.900
C4 1.043 4.376 -0.477
Si5 -0.342 -1.867 1.444
C6 0.714 -1.657 -4.075
C7 2.632 7.168 0.514
C8 0.646 0.386 -0.844
C9 -1.171 2.254 0.832
C10 6.454 -3.539 4.578
C11 -2.120 -0.778 1.725
C12 0.338 -2.364 -0.299
H13 0.047 -0.175 -0.565
H14 0.730 3.933 0.039
H15 0.128 0.026 -1.346
H16 -0.089 -0.673 -1.559
H17 -0.163 1.161 0.371
H18 -0.252 0.637 2.853
H19 -0.148 -0.117 0.352
H20 -0.429 -6.462 -0.845
H21 -2.290 -0.266 1.157
H22 -0.086 -0.137 -1.293
H23 0.016 -0.221 -0.074
H24 -1.568 -0.143 0.289
H25 0.904 -0.166 0.116
H26 0.260 -0.375 -0.079
H27 0.291 1.472 -0.541
H28 -5.184 1.046 -4.750
H29 0.233 0.305 -0.585
H30 -0.211 1.044 0.266
H31 -0.281 0.687 -0.926
H32 1.415 0.675 0.020

Bond to hydrogen, length, relaxed length, force on H away from its neighbour:
C1–H13 1.062 1.082 0.590
C1–H14 0.994 1.080 3.914
C3–H15 1.052 1.086 1.230
C4–H16 1.147 1.088 -1.698
C6–H17 1.132 1.091 -1.194
C6–H18 1.016 1.091 2.929
C6–H19 1.094 1.091 -0.125
C7–H20 0.959 1.092 6.506
C7–H21 1.210 1.091 -2.544
C7–H22 1.134 1.092 -1.298
C8–H23 1.085 1.091 0.225
C8–H24 1.144 1.090 -1.550
C8–H25 1.115 1.091 -0.822
C9–H26 1.081 1.093 0.269
C10–H27 1.148 1.087 -1.544
C10–H28 0.948 1.090 7.069
C11–H29 1.104 1.089 -0.519
C11–H30 1.067 1.088 0.878
C12–H31 1.055 1.090 1.162
C12–H32 1.047 1.089 1.509